## Reaction energies, computed (gas phase, 298.15 K, machine-learned potential, ±0.8 kcal/mol)

reaction: type | ΔH (kcal/mol)
Cc1ccc(-c2cc[nH]n2)cc1 + chlorine, ClCl = Cc1ccc(-c2cc(Cl)[nH]n2)cc1 + hydrogen chloride, Cl: chlorination of the aromatic ring | -26.3
Cc1ccc(-c2cc[nH]n2)cc1 + chlorine, ClCl = Cc1ccc(-c2cc[nH]n2)cc1Cl + hydrogen chloride, Cl: chlorination of the aromatic ring | -30.5
Cc1ccc(-c2cc[nH]n2)cc1 + nitric acid, O[N+](=O)[O-] = Cc1ccc(-c2n[nH]cc2[N+](=O)[O-])cc1 + water, O: nitration of the aromatic ring with nitric acid | -24.9
Cc1ccc(-c2cc[nH]n2)cc1 + chlorine, ClCl = ClCc1ccc(-c2cc[nH]n2)cc1 + hydrogen chloride, Cl: chlorination of a saturated carbon | -27.5
Cc1ccc(-c2cc[nH]n2)cc1 + nitric acid, O[N+](=O)[O-] = Cc1ccc(-c2cc([N+](=O)[O-])[nH]n2)cc1 + water, O: nitration of the aromatic ring with nitric acid | -26.6
CC(O)=CCC(=O)O + hydrogen bromide, Br = CC(O)(Br)CCC(=O)O: addition of hydrogen bromide to the C=C bond | -16.7
CC(O)=CCC(=O)O + bromine, BrBr = CC(O)(Br)C(Br)CC(=O)O: addition of bromine to the C=C bond | -24.6
CC(O)=CCC(=O)O + methylamine, CN = CNC(=O)CC=C(C)O + water, O: condensation of the acid with methylamine | -8.8
CC(O)=CCC(=O)O + 1,3-butadiene, C=CC=C = CC1(O)CC=CCC1CC(=O)O: Diels-Alder reaction with 1,3-butadiene | -35.4
CC(O)=CCC(=O)O + water, O = CC(O)(O)CCC(=O)O: addition of water to the C=C bond | -15.6
CC(O)=CCC(=O)O + chlorine, ClCl = O=C(O)CC=C(O)CCl + hydrogen chloride, Cl: chlorination of a saturated carbon | -25.9
CC(O)=CCC(=O)O = CC=C(C)O + carbon dioxide, O=C=O: loss of carbon dioxide | -4.4
CC(O)=CCC(=O)O + methane, C = CCC=C(C)O + formic acid, O=CO: exchange of groups with methane | 12.4
C#CCC(C)(C)Cc1ccccc1 + nitric acid, O[N+](=O)[O-] = C#CCC(C)(C)Cc1ccc([N+](=O)[O-])cc1 + water, O: nitration of the aromatic ring with nitric acid | -31.2
C#CCC(C)(C)Cc1ccccc1 + chlorine, ClCl = C#CCC(C)(C)C(Cl)c1ccccc1 + hydrogen chloride, Cl: chlorination of a saturated carbon | -28.6
C#CCC(C)(C)Cc1ccccc1 + nitric acid, O[N+](=O)[O-] = C#CCC(C)(C)Cc1ccccc1[N+](=O)[O-] + water, O: nitration of the aromatic ring with nitric acid | -28.2
C#CCC(C)(C)Cc1ccccc1 + chlorine, ClCl = C#CCC(C)(C)Cc1ccccc1Cl + hydrogen chloride, Cl: chlorination of the aromatic ring | -29.5
C#CCC(C)(C)Cc1ccccc1 + chlorine, ClCl = C#CC(Cl)C(C)(C)Cc1ccccc1 + hydrogen chloride, Cl: chlorination of a saturated carbon | -26.4
C#CCC(C)(C)Cc1ccccc1 + chlorine, ClCl = C#CCC(C)(C)Cc1cccc(Cl)c1 + hydrogen chloride, Cl: chlorination of the aromatic ring | -29.8
C#CCC(C)(C)Cc1ccccc1 + hydrogen, [H][H] = C=CCC(C)(C)Cc1ccccc1: hydrogenation of the C#C bond to C=C | -38.0
C#CCC(C)(C)Cc1ccccc1 + methane, C = C#CCC(C)Cc1ccccc1 + ethane, CC: exchange of groups with methane | 5.3